**Reaction energies, calculated (gas phase, 298.15 K, ±0.6 kcal/mol)**

reaction,reaction enthalpy (kcal/mol),ΔG (kcal/mol),log10 K
C[Si](C)(C)C(N)Cl + hydrogen chloride (Cl) -> C[Si](C)(C)CN + chlorine (ClCl),36.4,35.5,-26.0
C[Si](C)(CN)CCl + hydrogen chloride (Cl) -> C[Si](C)(C)CN + chlorine (ClCl),25.9,25.4,-18.6
ClCCc1csnn1 + hydrogen chloride (Cl) -> CCc1csnn1 + chlorine (ClCl),28.6,27.9,-20.4
CCc1nnsc1Cl + hydrogen chloride (Cl) -> CCc1csnn1 + chlorine (ClCl),23.9,23.4,-17.2
Nc1cnc(OCCl)nn1 + hydrogen chloride (Cl) -> COc1ncc(N)nn1 + chlorine (ClCl),28.7,28.2,-20.7
COc1nnc(N)c([N+](=O)[O-])n1 + water (O) -> COc1ncc(N)nn1 + nitric acid (O[N+](=O)[O-]),26.1,24.7,-18.1
COc1oc(C#N)c(NO)c1C + O=CNNC(=O)CF -> COc1oc(C#N)c(NO)c1C(=O)NNC(=O)CF + methane (C),-14.3,-10.3,7.6
COc1oc(C#N)c(NO)c1C(=O)NN + O=C(O)CF -> COc1oc(C#N)c(NO)c1C(=O)NNC(=O)CF + water (O),-5.0,-2.6,1.9
CC(O)C(OC#N)c1cccs1 -> C=CC(OC#N)c1cccs1 + water (O),13.4,2.0,-1.5
C=CC(OC#N)c1ccc([N+](=O)[O-])s1 + water (O) -> C=CC(OC#N)c1cccs1 + nitric acid (O[N+](=O)[O-]),24.3,22.7,-16.7
CCCNC(=O)CC(O)OC -> CCCNC(=O)CC=O + methanol (CO),15.0,1.4,-1.0
CCC(Cl)NC(=O)CC=O + hydrogen chloride (Cl) -> CCCNC(=O)CC=O + chlorine (ClCl),31.5,30.7,-22.5